Enthalpies of isomers of C7H13NO (calculated, gas phase, 298.15 K, machine-learned potential, ±0.4 kcal/mol):

isomer,enthalpy above the lowest of these (kcal/mol)
CC(C)/C=C/C(=O)CN,3.9
CC(=O)[C@H]1CCCN1C,0.0
CO[C@H]1CN[C@H]2CC[C@H]21,26.4
C#CCCOCN(C)C,52.6
C=CCC/C(=N\C)OC,20.4
CN(C)[C@H]1O[C@@H]1C1CC1,47.5
C=C[C@H](CC(C)C)N=O,54.5
N[C@H](C=O)CC1CCC1,16.8